Computed positions (Å), relaxed positions (Å), forces (kJ/mol/Å, ±0.9) and work on the way back, half of force times distance (kJ/mol), a distorted molecule. Atoms in the order of the SMILES, hydrogens last

**C=C[C@H]([SiH3])S/C=C/c1cccs1**

24
positions, relaxed positions, forces, work
C -2.336 -1.532 -1.533 -2.309 -1.583 -1.512 14.7 -37.9 250.6 3.8
C -2.377 -1.450 -0.110 -2.385 -1.497 -0.182 312.3 -227.6 -595.4 25.5
C -1.289 -2.050 0.760 -1.348 -2.029 0.752 -146.0 -30.0 -57.9 4.2
Si -2.165 -3.314 1.889 -2.092 -3.331 1.900 416.9 -126.6 -155.9 15.4
S -0.700 -0.773 1.824 -0.643 -0.711 1.788 137.2 132.2 -25.9 8.5
C 0.037 0.315 0.587 0.059 0.316 0.563 -238.0 -30.8 -123.6 -1.2
C 1.116 1.046 0.741 1.204 0.986 0.763 379.8 -42.8 385.9 22.2
C 1.751 1.986 -0.163 1.779 1.945 -0.159 -103.9 -60.7 -39.5 -0.3
C 2.981 2.559 -0.140 3.000 2.561 -0.036 180.5 -197.1 610.6 33.3
C 3.277 3.452 -1.100 3.296 3.439 -1.112 244.3 120.5 -109.3 2.2
C 2.341 3.477 -2.014 2.293 3.479 -2.037 -348.2 -35.9 -179.0 10.4
S 0.942 2.480 -1.592 0.985 2.459 -1.603 85.8 80.1 -55.3 1.3
H -3.138 -1.198 -2.206 -3.093 -1.194 -2.144 20.9 8.7 72.3 2.7
H -1.528 -2.055 -2.072 -1.460 -2.050 -1.995 -23.6 37.6 58.0 1.5
H -3.209 -1.018 0.248 -3.236 -1.008 0.281 -248.2 147.9 183.3 7.1
H -0.490 -2.571 0.186 -0.536 -2.495 0.189 -52.7 49.6 26.8 3.1
H -3.109 -2.750 2.604 -3.232 -2.735 2.621 -313.7 179.9 204.3 22.4
H -1.091 -3.764 2.817 -1.078 -3.798 2.864 -21.3 -10.4 -2.4 0.0
H -2.586 -4.420 1.084 -2.562 -4.458 1.073 -41.8 -58.7 -44.8 0.9
H -0.563 0.485 -0.366 -0.519 0.432 -0.348 51.8 -54.2 124.2 3.7
H 1.786 0.822 1.783 1.765 0.822 1.677 -177.8 75.1 -276.4 16.5
H 3.687 2.403 0.792 3.659 2.381 0.801 -145.0 13.7 -191.8 1.0
H 4.214 3.969 -1.225 4.205 4.013 -1.197 2.0 6.6 22.5 0.5
H 2.255 4.013 -2.914 2.247 4.055 -2.945 13.8 60.7 -81.2 2.5

Sum of the work: 187.3 kJ/mol. Energy above the relaxed shape: 192.2 kJ/mol